Relaxed molecules: computed positions (pm); atoms in the order of the SMILES, hydrogens last

## CP(C)CC(=S)OCBr

atom	x (pm)	y (pm)	z (pm)
C1	-224.8	46.3	-34.2
P2	-85.0	135.1	-112.5
C3	-4.6	-4.0	-201.0
C4	30.9	161.0	32.2
C5	55.3	42.2	117.8
S6	-25.7	6.4	254.3
O7	153.2	-34.2	63.5
C8	187.0	-154.7	125.6
Br9	67.6	-299.0	73.0
H10	-296.5	22.6	-112.7
H11	-273.9	111.2	38.1
H12	-194.7	-45.9	15.6
H13	4.0	-94.2	-140.7
H14	-64.6	-26.0	-289.3
H15	94.6	26.1	-234.3
H16	-12.6	240.4	92.3
H17	124.8	195.8	-11.1
H18	285.3	-181.8	89.7
H19	180.0	-147.4	233.6

Bonds of each atom but hydrogen, with their lengths:
C1: P2 183.2, H10 108.9, H11 108.9, H12 109.0
P2: C1 183.2, C3 183.4, C4 187.2
C3: P2 183.4, H13 108.8, H14 109.0, H15 108.9
C4: P2 187.2, C5 148.4, H16 108.7, H17 109.1
C5: C4 148.4, S6 162.7, O7 135.5
S6: C5 162.7
O7: C5 135.5, C8 139.7
C8: O7 139.7, Br9 194.5, H18 108.1, H19 108.5
Br9: C8 194.5

Angles: C1–P2–C3 100°, C1–P2–C4 102°, C3–P2–C4 102°, P2–C4–C5 116°, C4–C5–S6 125°, C4–C5–O7 110°, S6–C5–O7 125°, C5–O7–C8 119°, O7–C8–Br9 112°

## C=C[C@H](OC/C=C\B(O)O)c1ccncc1

atom	x (pm)	y (pm)	z (pm)
C1	-4.5	-165.3	280.1
C2	75.0	-112.6	187.1
C3	23.7	-31.0	72.0
O4	60.6	-89.4	-52.7
C5	0.5	-217.0	-77.1
C6	-150.2	-213.6	-85.5
C7	-222.5	-135.3	-167.1
B8	-170.9	-32.4	-273.8
O9	-46.5	21.7	-277.2
O10	-260.7	3.3	-370.3
C11	80.8	108.4	75.7
C12	26.9	203.2	162.2
C13	82.9	330.0	166.5
N14	187.3	367.7	92.0
C15	238.2	276.0	9.7
C16	189.4	146.2	-2.2
H17	35.5	-221.7	363.1
H18	-111.9	-152.2	275.6
H19	182.5	-125.7	191.5
H20	-85.4	-24.8	78.4
H21	31.8	-287.0	0.5
H22	43.6	-249.5	-171.8
H23	-201.7	-283.1	-20.0
H24	-330.2	-148.0	-161.7
H25	6.7	-3.2	-200.0
H26	-222.4	66.5	-431.5
H27	-57.6	178.9	225.2
H28	42.0	405.4	232.6
H29	322.4	307.7	-50.4
H30	234.8	76.9	-71.3

Bonds of each atom but hydrogen, with their lengths:
C1: C2 133.2, H17 108.0, H18 108.3
C2: C1 133.2, C3 150.1, H19 108.4
C3: C2 150.1, O4 142.6, C11 150.7, H20 109.5
O4: C3 142.6, C5 143.1
C5: O4 143.1, C6 151.0, H21 109.1, H22 109.0
C6: C5 151.0, C7 134.2, H23 108.5
C7: C6 134.2, B8 157.0, H24 108.6
B8: C7 157.0, O9 135.7, O10 136.6
O9: B8 135.7, H25 97.0
O10: B8 136.6, H26 96.0
C11: C3 150.7, C12 139.2, C16 138.9
C12: C11 139.2, C13 138.7, H27 108.2
C13: C12 138.7, N14 133.7, H28 108.3
N14: C13 133.7, C15 133.3
C15: N14 133.3, C16 139.2, H29 108.2
C16: C11 138.9, C15 139.2, H30 107.9

Angles: C1–C2–C3 123°, C2–C3–O4 111°, C2–C3–C11 111°, O4–C3–C11 108°, C3–O4–C5 114°, O4–C5–C6 114°, C5–C6–C7 126°, C6–C7–B8 128°, C7–B8–O9 125°, C7–B8–O10 116°, O9–B8–O10 119°, C3–C11–C12 120°, C3–C11–C16 122°, C12–C11–C16 118°, C11–C12–C13 119°, C12–C13–N14 124°, C13–N14–C15 117°, N14–C15–C16 124°, C11–C16–C15 119°

C3 [C@H]: H20, O4, C11 anticlockwise seen from C2
C6=C7 Z: C5 and B8 on the same side

## Cc1ccc(CC(=S)OC[C@H]2CO2)cc1

atom	x (pm)	y (pm)	z (pm)
C1	410.9	-173.6	131.9
C2	304.1	-73.8	97.2
C3	243.5	-74.3	-28.5
C4	147.5	20.3	-62.1
C5	109.4	118.1	29.5
C6	2.5	219.3	-4.8
C7	-133.8	164.8	29.2
S8	-219.8	206.0	161.4
O9	-170.8	75.9	-62.6
C10	-294.8	6.7	-43.3
C11	-309.2	-88.7	-156.8
C12	-442.5	-124.8	-204.6
O13	-360.3	-34.1	-278.3
C14	168.7	118.6	155.5
C15	264.8	23.9	188.7
H16	395.0	-268.0	80.0
H17	509.3	-136.3	103.3
H18	412.8	-193.3	238.9
H19	272.2	-149.3	-101.1
H20	101.5	18.3	-160.1
H21	4.9	241.3	-111.6
H22	17.6	311.1	51.1
H23	-376.6	78.6	-41.9
H24	-291.7	-45.1	52.7
H25	-228.1	-159.2	-170.3
H26	-457.6	-221.4	-251.0
H27	-529.3	-80.0	-157.8
H28	139.2	193.4	228.0
H29	310.2	26.0	286.9

Bonds of each atom but hydrogen, with their lengths:
C1: C2 150.2, H16 108.9, H17 109.0, H18 108.8
C2: C1 150.2, C3 139.5, C15 139.5
C3: C2 139.5, C4 138.9, H19 108.3
C4: C3 138.9, C5 139.3, H20 108.3
C5: C4 139.3, C6 151.1, C14 139.3
C6: C5 151.1, C7 150.7, H21 109.1, H22 108.5
C7: C6 150.7, S8 163.0, O9 133.0
S8: C7 163.0
O9: C7 133.0, C10 143.3
C10: O9 143.3, C11 149.0, H23 108.9, H24 109.1
C11: C10 149.0, C12 146.1, O13 142.7, H25 108.3
C12: C11 146.1, O13 142.9, H26 108.2, H27 108.3
O13: C11 142.7, C12 142.9
C14: C5 139.3, C15 138.9, H28 108.3
C15: C2 139.5, C14 138.9, H29 108.2

Angles: C1–C2–C3 121°, C1–C2–C15 121°, C3–C2–C15 118°, C2–C3–C4 121°, C3–C4–C5 121°, C4–C5–C6 121°, C4–C5–C14 119°, C6–C5–C14 120°, C5–C6–C7 110°, C6–C7–S8 125°, C6–C7–O9 110°, S8–C7–O9 126°, C7–O9–C10 118°, O9–C10–C11 107°, C10–C11–C12 120°, C10–C11–O13 116°, C12–C11–O13 59°, C11–C12–O13 59°, C11–O13–C12 62°, C5–C14–C15 121°, C2–C15–C14 121°

## OC[C@@H]1C=C[C@H](c2ccc(Cl)cc2)C=C1

atom	x (pm)	y (pm)	z (pm)
O1	82.5	189.1	185.6
C2	-42.8	212.7	246.7
C3	-155.1	127.2	186.1
C4	-123.3	-18.1	204.3
C5	-103.2	-102.9	103.4
C6	-114.4	-64.8	-41.6
C7	17.2	-90.2	-113.3
C8	122.9	0.3	-102.2
C9	244.5	-24.3	-164.8
C10	260.1	-140.5	-239.3
Cl11	411.2	-171.4	-318.3
C12	156.5	-231.7	-252.3
C13	35.4	-205.7	-188.9
C14	-160.2	77.1	-58.8
C15	-178.0	162.1	42.2
H16	99.9	94.7	190.9
H17	-37.6	193.9	354.4
H18	-64.4	318.4	231.8
H19	-245.3	151.5	243.5
H20	-113.9	-53.7	306.4
H21	-77.7	-206.2	124.2
H22	-188.2	-131.0	-88.3
H23	109.7	91.2	-44.9
H24	326.2	45.8	-156.7
H25	170.5	-321.0	-311.3
H26	-46.0	-276.3	-199.3
H27	-177.1	110.2	-160.6
H28	-209.6	263.6	21.3

Bonds of each atom but hydrogen, with their lengths:
O1: C2 141.4, H16 96.1
C2: O1 141.4, C3 153.6, H17 109.5, H18 108.9
C3: C2 153.6, C4 149.8, C15 149.8, H19 109.6
C4: C3 149.8, C5 133.3, H20 108.5
C5: C4 133.3, C6 150.3, H21 108.4
C6: C5 150.3, C7 152.0, C14 150.1, H22 109.6
C7: C6 152.0, C8 139.6, C13 139.2
C8: C7 139.6, C9 139.0, H23 108.3
C9: C8 139.0, C10 138.9, H24 108.0
C10: C9 138.9, Cl11 173.3, C12 138.6
Cl11: C10 173.3
C12: C10 138.6, C13 139.1, H25 107.9
C13: C7 139.2, C12 139.1, H26 108.3
C14: C6 150.1, C15 133.2, H27 108.4
C15: C3 149.8, C14 133.2, H28 108.3

Angles: O1–C2–C3 113°, C2–C3–C4 110°, C2–C3–C15 111°, C4–C3–C15 112°, C3–C4–C5 124°, C4–C5–C6 124°, C5–C6–C7 110°, C5–C6–C14 112°, C7–C6–C14 112°, C6–C7–C8 121°, C6–C7–C13 121°, C8–C7–C13 119°, C7–C8–C9 121°, C8–C9–C10 119°, C9–C10–Cl11 119°, C9–C10–C12 121°, Cl11–C10–C12 119°, C10–C12–C13 119°, C7–C13–C12 121°, C6–C14–C15 124°, C3–C15–C14 124°

C6 [C@H]: H22, C7, C14 anticlockwise seen from C5

## Nc1ccc([C@H]2C[C@H]2Cl)cc1

atom	x (pm)	y (pm)	z (pm)
N1	251.0	-173.1	-219.2
C2	159.3	-114.9	-131.1
C3	37.1	-177.1	-104.4
C4	-51.2	-122.0	-13.0
C5	-21.0	-3.8	54.7
C6	-116.9	52.0	153.7
C7	-134.5	201.0	169.2
C8	-244.5	118.9	110.1
Cl9	-280.4	135.6	-60.4
C10	101.2	57.3	28.1
C11	190.4	3.0	-63.4
H12	208.7	-231.8	-289.2
H13	314.7	-107.4	-261.1
H14	11.6	-268.8	-156.1
H15	-146.2	-170.6	5.1
H16	-128.3	-6.3	244.3
H17	-80.0	263.3	99.9
H18	-149.3	242.5	267.7
H19	-334.1	101.4	167.6
H20	127.4	148.8	79.6
H21	285.1	52.0	-82.3

Bonds of each atom but hydrogen, with their lengths:
N1: C2 139.8, H12 100.7, H13 100.6
C2: N1 139.8, C3 139.7, C11 139.5
C3: C2 139.7, C4 138.5, H14 108.3
C4: C3 138.5, C5 139.5, H15 108.2
C5: C4 139.5, C6 148.7, C10 139.2
C6: C5 148.7, C7 150.8, C8 150.5, H16 108.3
C7: C6 150.8, C8 149.4, H17 108.0, H18 107.9
C8: C6 150.5, C7 149.4, Cl9 175.0, H19 107.9
Cl9: C8 175.0
C10: C5 139.2, C11 138.8, H20 108.2
C11: C2 139.5, C10 138.8, H21 108.3

Angles: N1–C2–C3 121°, N1–C2–C11 121°, C3–C2–C11 119°, C2–C3–C4 120°, C3–C4–C5 121°, C4–C5–C6 120°, C4–C5–C10 118°, C6–C5–C10 122°, C5–C6–C7 121°, C5–C6–C8 121°, C7–C6–C8 59°, C6–C7–C8 60°, C6–C8–C7 60°, C6–C8–Cl9 120°, C7–C8–Cl9 119°, C5–C10–C11 121°, C2–C11–C10 120°

## CS(=O)(=O)[C@H]1CC[C@H](C2CC2)C1

atom	x (pm)	y (pm)	z (pm)
C1	-163.7	-221.6	237.9
S2	-36.1	-240.8	117.0
O3	51.4	-345.0	162.7
O4	-98.4	-251.8	-12.0
C5	53.4	-87.2	123.1
C6	177.1	-98.7	30.5
C7	178.5	33.1	-46.8
C8	30.3	63.9	-67.1
C9	0.3	202.7	-115.1
C10	-129.4	229.9	-186.0
C11	0.3	231.5	-262.5
C12	-29.2	31.8	70.4
H13	-118.2	-204.8	335.1
H14	-229.5	-140.0	209.9
H15	-218.2	-315.7	237.8
H16	82.3	-75.0	227.4
H17	163.7	-181.6	-39.1
H18	267.9	-118.0	87.1
H19	223.8	112.4	13.5
H20	233.9	26.7	-140.2
H21	-10.2	-8.0	-139.1
H22	37.4	282.0	-51.0
H23	-195.4	145.9	-201.7
H24	-178.7	324.2	-168.4
H25	37.9	326.9	-296.1
H26	19.9	148.6	-328.9
H27	-135.9	11.1	64.9
H28	-15.1	117.4	136.8

Bonds of each atom but hydrogen, with their lengths:
C1: S2 176.8, H13 108.6, H14 108.5, H15 108.7
S2: C1 176.8, O3 143.5, O4 143.7, C5 177.9
O3: S2 143.5
O4: S2 143.7
C5: S2 177.9, C6 154.9, C12 154.1, H16 108.9
C6: C5 154.9, C7 152.8, H17 109.1, H18 108.7
C7: C6 152.8, C8 152.7, H19 109.4, H20 108.8
C8: C7 152.7, C9 149.9, C12 153.2, H21 109.5
C9: C8 149.9, C10 150.3, C11 150.2, H22 108.5
C10: C9 150.3, C11 150.6, H23 108.0, H24 107.9
C11: C9 150.2, C10 150.6, H25 107.9, H26 108.0
C12: C5 154.1, C8 153.2, H27 108.8, H28 109.2

Angles: C1–S2–O3 108°, C1–S2–O4 108°, C1–S2–C5 104°, O3–S2–O4 120°, O3–S2–C5 108°, O4–S2–C5 108°, S2–C5–C6 108°, S2–C5–C12 113°, C6–C5–C12 106°, C5–C6–C7 104°, C6–C7–C8 103°, C7–C8–C9 115°, C7–C8–C12 102°, C9–C8–C12 114°, C8–C9–C10 119°, C8–C9–C11 119°, C10–C9–C11 60°, C9–C10–C11 60°, C9–C11–C10 60°, C5–C12–C8 105°

C8 [C@H]: H21, C9, C12 anticlockwise seen from C7